Conformers of COC(=O)[C@@H]1CCN(C(F)F)[C@H](Oc2ccncn2)C1 (computed, gas phase, atoms numbered as in the SMILES, hydrogens last, ±0.1 kcal/mol)

| conformer | shape | ΔE (kcal/mol) |
| --- | --- | --- |
| 1 | C1-O2-C3-O4 1°; O2-C3-C5-C6 177°; C7-N8-C9-F10 -56°; N8-C12-O13-C14 70°; C12-O13-C14-C15 -170° | 0.00 |
| 2 | C1-O2-C3-O4 -1°; O2-C3-C5-C6 -71°; C7-N8-C9-F10 -60°; N8-C12-O13-C14 157°; C12-O13-C14-C15 180°; C3 on C5 equatorial; C9 on N8 equatorial; O13 on C12 equatorial | 0.19 |
| 3 | C1-O2-C3-O4 1°; O2-C3-C5-C6 -33°; C7-N8-C9-F10 -55°; N8-C12-O13-C14 72°; C12-O13-C14-C15 -174° | 0.44 |
| 4 | C1-O2-C3-O4 0°; O2-C3-C5-C6 170°; C7-N8-C9-F10 -56°; N8-C12-O13-C14 162°; C12-O13-C14-C15 174° | 1.39 |
| 5 | C1-O2-C3-O4 -1°; O2-C3-C5-C6 -87°; C7-N8-C9-F10 174°; N8-C12-O13-C14 160°; C12-O13-C14-C15 179° | 3.33 |